**Calculated molecules in contact (gas phase, best geometry found, against the relaxed molecules far apart, ±0.004 eV)**

pair: energy gained on contact (eV) | closest contact
PC[C@@H]1CO1 with acetic acid, CC(=O)O: 0.248 | O···H 1.80 Å
COCOCN with trimethylamine, CN(C)C: 0.174 | H···N 2.17 Å
CBC1CC1 with phenol, Oc1ccccc1: 0.244 | H···H 2.45 Å
furan, c1ccoc1 with [SiH4]: 0.097 | O···H 2.89 Å
chloride, [Cl-] with methylphosphine, CP: 0.344 | Cl···H 2.53 Å
P/C=C/Br with benzene, c1ccccc1: 0.203 | H···C 2.80 Å
CC(=S)OCF with N-methylacetamide, CNC(C)=O: 0.136 | H···O 2.34 Å
C[C@@H](C=O)C[SiH3] with dimethyl sulfide, CSC: 0.214 | O···H 2.41 Å
Brc1ccc[nH]1 with ammonia, N: 0.363 | H···N 1.97 Å
O=C[C@@H](F)Cl with hydrogen cyanide, C#N: 0.160 | O···H 2.13 Å
pyridinium, c1cc[nH+]cc1 with bromomethane, CBr: 0.456 | H···Br 2.34 Å
pyrrole, c1cc[nH]c1 with chloromethane, CCl: 0.200 | N···H 2.56 Å